Calculated vibrations (isolated molecules, harmonic)

**CC(=O)O[C@H]1CC[C@@H](c2ccc(N)cc2)CC1, C14H19NO2**

Harmonic vibrations (cm^-1): 30, 32, 44, 65, 75, 100, 128, 196, 196, 217, 237, 264, 309, 344, 380, 387, 402, 416, 442, 474, 488, 538, 558, 609, 637, 648, 652, 677, 742, 786, 792, 828, 834, 844, 857, 886, 919, 930, 948, 954, 970, 978, 1021, 1034, 1044, 1059, 1072, 1090, 1092, 1099, 1135, 1146, 1190, 1199, 1214, 1221, 1251, 1287, 1296, 1302, 1312, 1329, 1352, 1355, 1371, 1378, 1383, 1393, 1399, 1407, 1419, 1472, 1478, 1480, 1487, 1488, 1492, 1502, 1558, 1632, 1657, 1675, 1794, 2997, 3030, 3034, 3036, 3041, 3064, 3082, 3084, 3091, 3097, 3100, 3139, 3163, 3163, 3179, 3180, 3181, 3563, 3664
Zero-point energy: 815.0 kJ/mol
Entropy at 298.15 K (vibrations below 60 cm^-1 counted as 60): 538.6 J/(mol K)
Rotational constants (GHz): 1.153, 0.199, 0.185

**CC(=O)O[C@H]1CC[C@H](c2ccc(N)cc2)CC1, C14H19NO2**

Harmonic vibrations (cm^-1): 30, 35, 43, 62, 73, 95, 124, 189, 193, 225, 232, 263, 299, 346, 359, 387, 396, 416, 456, 470, 474, 524, 542, 590, 612, 648, 652, 668, 742, 788, 802, 829, 829, 842, 867, 912, 915, 925, 948, 970, 982, 994, 1025, 1034, 1045, 1072, 1075, 1081, 1090, 1122, 1141, 1151, 1182, 1199, 1229, 1244, 1266, 1285, 1289, 1303, 1311, 1326, 1339, 1351, 1355, 1360, 1376, 1399, 1403, 1407, 1421, 1472, 1481, 1487, 1488, 1494, 1498, 1510, 1559, 1633, 1657, 1675, 1793, 3004, 3024, 3028, 3032, 3034, 3064, 3066, 3081, 3084, 3092, 3102, 3141, 3162, 3164, 3179, 3180, 3182, 3564, 3665
Zero-point energy: 814.8 kJ/mol
Entropy at 298.15 K (vibrations below 60 cm^-1 counted as 60): 540.8 J/(mol K)
Rotational constants (GHz): 1.859, 0.161, 0.157

**CC(=O)OC1CCCCC1, C8H14O2**

Harmonic vibrations (cm^-1): 42, 72, 89, 105, 215, 231, 297, 344, 353, 443, 458, 474, 550, 612, 663, 802, 817, 858, 903, 908, 925, 948, 989, 1031, 1049, 1072, 1073, 1086, 1095, 1131, 1186, 1225, 1280, 1286, 1292, 1297, 1341, 1353, 1372, 1386, 1388, 1401, 1405, 1420, 1481, 1488, 1490, 1493, 1496, 1501, 1515, 1793, 3020, 3024, 3027, 3031, 3035, 3065, 3066, 3080, 3082, 3086, 3093, 3103, 3140, 3181
Zero-point energy: 559.6 kJ/mol
Entropy at 298.15 K (vibrations below 60 cm^-1 counted as 60): 416.5 J/(mol K)
Rotational constants (GHz): 3.106, 0.732, 0.657